## Vibrations, calculated (isolated molecules, harmonic)

### C[S@](=O)CC(=S)c1ccncc1, C8H9NOS2

Harmonic vibrations (cm^-1): 28, 40, 116, 121, 165, 205, 223, 248, 320, 349, 371, 385, 392, 442, 527, 596, 673, 679, 707, 735, 754, 842, 846, 889, 954, 971, 990, 1006, 1007, 1013, 1093, 1111, 1125, 1156, 1217, 1232, 1246, 1257, 1324, 1339, 1368, 1440, 1444, 1451, 1469, 1527, 1596, 1633, 3048, 3063, 3131, 3158, 3160, 3179, 3182, 3211, 3212
Zero-point energy: 413 kJ/mol
Entropy at 298.15 K (vibrations below 60 cm^-1 counted as 60): 449.1 J/(mol K)
Rotational constants (GHz): 1.129, 0.531, 0.392

### C[Si](C)(C)C(=S)CS(C)(=O)=O, C6H14O2S2Si

Harmonic vibrations (cm^-1): 32, 57, 77, 115, 139, 144, 159, 171, 182, 185, 194, 198, 211, 242, 258, 311, 344, 362, 427, 478, 520, 599, 654, 688, 696, 705, 712, 766, 773, 783, 866, 872, 874, 879, 973, 978, 1047, 1150, 1174, 1236, 1240, 1283, 1287, 1293, 1354, 1376, 1443, 1455, 1458, 1459, 1462, 1463, 1468, 1473, 1483, 3027, 3030, 3032, 3053, 3064, 3103, 3111, 3114, 3124, 3125, 3128, 3133, 3170, 3182
Zero-point energy: 512 kJ/mol
Entropy at 298.15 K (vibrations below 60 cm^-1 counted as 60): 520.6 J/(mol K)
Rotational constants (GHz): 1.074, 0.537, 0.445

### CC(=O)Nc1cc(CO)ccc1F, C9H10FNO2

Harmonic vibrations (cm^-1): 7, 35, 48, 78, 110, 138, 210, 262, 275, 283, 320, 367, 394, 459, 473, 522, 550, 572, 619, 651, 671, 729, 762, 819, 836, 927, 944, 962, 977, 988, 1026, 1058, 1068, 1129, 1172, 1202, 1228, 1267, 1290, 1318, 1342, 1372, 1406, 1421, 1475, 1478, 1498, 1514, 1519, 1581, 1654, 1666, 1764, 3034, 3055, 3103, 3130, 3168, 3196, 3216, 3239, 3640, 3832
Zero-point energy: 473 kJ/mol
Entropy at 298.15 K (vibrations below 60 cm^-1 counted as 60): 473.4 J/(mol K)
Rotational constants (GHz): 1.157, 0.519, 0.368

### C=C(/C=C/B(O)O)c1ccc(Cl)cc1, C10H10BClO2

Harmonic vibrations (cm^-1): 34, 38, 53, 96, 121, 159, 171, 191, 257, 306, 319, 362, 417, 431, 485, 500, 510, 541, 586, 591, 622, 641, 679, 717, 748, 781, 845, 849, 863, 877, 928, 969, 976, 986, 1014, 1027, 1033, 1036, 1116, 1120, 1141, 1196, 1236, 1294, 1324, 1337, 1360, 1378, 1424, 1429, 1447, 1531, 1609, 1636, 1647, 1671, 3130, 3147, 3151, 3189, 3191, 3212, 3213, 3242, 3864, 3895
Zero-point energy: 478 kJ/mol
Entropy at 298.15 K (vibrations below 60 cm^-1 counted as 60): 487.6 J/(mol K)
Rotational constants (GHz): 1.105, 0.259, 0.221